Proton affinities of CSC1CCN(N(C)C)C(=O)C1 (computed, isolated molecules, 298.15 K, machine-learned potential, ±2 kJ/mol)

| ion formed | atom | proton affinity (kJ/mol) |
| --- | --- | --- |
| CSC1CCN(N(C)C)C(=[OH+])C1 | O | 960.7 |
| CSC1CCN([NH+](C)C)C(=O)C1 | N | 960.1 |
| C[SH+]C1CCN(N(C)C)C(=O)C1 | S | 838.5 |